# Calculated enthalpies of homolysis (isolated molecules, 298.15 K, some bonds left out, ±1.9 kJ/mol)

## C#Cc1ccc2ccc(OC(C)=O)nc2c1

bond: radicals formed | enthalpy of homolysis (kJ/mol)
- C-O: C#Cc1ccc2ccc([O])nc2c1 + C[C]=O (acetyl radical) | 338
- C-C: C#Cc1ccc2ccc(O[C]=O)nc2c1 + [CH3] (methyl radical) | 386
- C-O: C#Cc1ccc2cc[c]nc2c1 + CC([O])=O | 410
- C-H: C#Cc1ccc2ccc(OC([CH2])=O)nc2c1 + [H] (hydrogen atom) | 412
- C-H: C#Cc1c[c]c2ccc(OC(C)=O)nc2c1 + [H] (hydrogen atom) | 474
- C-H: C#Cc1ccc2[c]cc(OC(C)=O)nc2c1 + [H] (hydrogen atom) | 474
- C-H: C#Cc1ccc2c[c]c(OC(C)=O)nc2c1 + [H] (hydrogen atom) | 478
- C-H: C#Cc1[c]cc2ccc(OC(C)=O)nc2c1 + [H] (hydrogen atom) | 479
- C-H: C#Cc1[c]c2nc(OC(C)=O)ccc2cc1 + [H] (hydrogen atom) | 487
- C-H: [C]#Cc1ccc2ccc(OC(C)=O)nc2c1 + [H] (hydrogen atom) | 549
- C-C: [C]#C + CC(=O)Oc1ccc2cc[c]cc2n1 | 584

## C=Cc1coc(C)n1

- C-H: [CH2]c1nc(C=C)co1 + [H] (hydrogen atom) | 379
- C-H: C=[C]c1coc(C)n1 + [H] (hydrogen atom) | 448
- C-H: [CH]=Cc1coc(C)n1 + [H] (hydrogen atom) | 472
- C-C: C=Cc1co[c]n1 + [CH3] (methyl radical) | 475
- C-H: C=Cc1[c]oc(C)n1 + [H] (hydrogen atom) | 507
- C-C: [CH]=C (vinyl radical) + Cc1n[c]co1 | 520

## FCC1CS1

- C-C: [CH2]F + [CH]1CS1 | 394
- C-H: FC[C]1CS1 + [H] (hydrogen atom) | 424
- C-H: FCC1[CH]S1 + [H] (hydrogen atom) | 426